# Calculated conformers (gas phase, atoms numbered as in the SMILES, hydrogens last, ±0.1 kcal/mol)

## CO[C@H]1C[C@H](C#N)OC1=O

conformer,shape,energy above the lowest (kcal/mol)
1,C1-O2-C3-C4 178°,0.00
2,C1-O2-C3-C4 166°,0.28
3,C1-O2-C3-C4 77°,2.27

17
CO[C@H]1C[C@H](C#N)OC1=O conformer 1, 0.00 kcal/mol
C 2.3103 0.7361 -0.9030
O 0.9152 0.9030 -0.6815
C 0.4673 0.3136 0.5178
C -1.0058 0.6144 0.6602
C -1.6161 -0.4717 -0.2321
C -2.9725 -0.8544 0.1629
N -4.0541 -1.1055 0.4824
O -0.7518 -1.6082 -0.0979
C 0.4714 -1.2089 0.3564
O 1.3697 -1.9736 0.5296
H 2.8807 1.1518 -0.0695
H 2.5413 1.2827 -1.8111
H 2.5738 -0.3141 -1.0260
H 1.0816 0.6148 1.3679
H -1.3272 0.4673 1.6897
H -1.2610 1.6170 0.3313
H -1.6229 -0.1644 -1.2772

17
CO[C@H]1C[C@H](C#N)OC1=O conformer 2, 0.28 kcal/mol
C 1.4282 -2.2633 0.0114
O 0.1371 -1.6917 0.1862
C 0.0985 -0.3285 -0.0892
C -1.3286 0.1635 -0.2246
C -1.1851 1.6337 0.1736
C -0.8097 2.4735 -0.9775
N -0.5198 3.0984 -1.9056
O -0.1417 1.6679 1.1532
C 0.6307 0.5417 1.0533
O 1.5436 0.3332 1.7878
H 1.7704 -2.1165 -1.0162
H 2.1472 -1.8295 0.7036
H 1.3209 -3.3248 0.2074
H 0.6828 -0.0845 -0.9872
H -1.9455 -0.3535 0.5084
H -1.7496 0.0337 -1.2162
H -2.0792 2.0466 0.6315

17
CO[C@H]1C[C@H](C#N)OC1=O conformer 3, 2.27 kcal/mol
C 1.0673 -1.9858 1.2247
O 0.4606 -0.7517 1.5584
C 0.3335 0.0878 0.4582
C -0.8026 -0.2400 -0.5043
C -1.1330 1.1486 -1.0566
C -0.2934 1.4830 -2.2204
N 0.3757 1.7029 -3.1369
O -0.8695 2.0634 0.0094
C -0.0333 1.4898 0.9326
O 0.3082 2.0540 1.9187
H 0.4553 -2.5571 0.5227
H 2.0569 -1.8256 0.7893
H 1.1661 -2.5456 2.1483
H 1.2834 0.1715 -0.0886
H -1.6508 -0.6117 0.0691
H -0.5477 -0.9464 -1.2883
H -2.1765 1.2627 -1.3363

## CO[C@H]1C[C@@H](C#N)OC1=O

conformer,shape,energy above the lowest (kcal/mol)
1,C1-O2-C3-C4 178°,0.00
2,C1-O2-C3-C4 168°,0.32
3,C1-O2-C3-C4 -63°,2.01
4,C1-O2-C3-C4 82°,2.16
5,C1-O2-C3-C4 74°,2.23

17
CO[C@H]1C[C@@H](C#N)OC1=O conformer 1, 0.00 kcal/mol
C 2.1406 -0.1645 1.0524
O 1.1627 0.4128 0.1966
C -0.1402 0.3707 0.7240
C -1.0650 1.0513 -0.2587
C -1.4069 -0.0891 -1.2281
C -0.4783 -0.1817 -2.3658
N 0.2188 -0.2297 -3.2860
O -1.3440 -1.2879 -0.4498
C -0.6494 -1.0730 0.7067
O -0.4761 -1.9337 1.5129
H 1.9782 -1.2342 1.1832
H 3.0989 0.0065 0.5736
H 2.1255 0.3217 2.0310
H -0.1770 0.7747 1.7378
H -1.9774 1.3714 0.2409
H -0.5937 1.8975 -0.7482
H -2.4169 -0.0129 -1.6224

17
CO[C@H]1C[C@@H](C#N)OC1=O conformer 2, 0.32 kcal/mol
C -2.7602 0.1080 -0.0773
O -1.5136 0.0178 -0.7573
C -0.4398 -0.2505 0.0847
C 0.7937 -0.6263 -0.7110
C 1.9104 -0.2076 0.2460
C 3.1545 0.1602 -0.4322
N 4.1351 0.4073 -0.9911
O 1.4093 0.9326 0.9574
C 0.0455 0.9659 0.8796
O -0.5977 1.8360 1.3771
H -3.5148 0.2461 -0.8443
H -2.9631 -0.8179 0.4677
H -2.7717 0.9494 0.6120
H -0.6931 -1.0335 0.8142
H 0.8229 -0.0172 -1.6130
H 0.8492 -1.6760 -0.9806
H 2.1334 -0.9943 0.9681

17
CO[C@H]1C[C@@H](C#N)OC1=O conformer 3, 2.01 kcal/mol
C -2.0952 -0.8336 -0.7558
O -1.6569 0.5008 -0.9669
C -0.3387 0.7553 -0.6094
C 0.0476 0.6024 0.8579
C 1.5627 0.4342 0.7362
C 2.1523 -0.3315 1.8357
N 2.5818 -0.9089 2.7396
O 1.7838 -0.2694 -0.4948
C 0.6971 -0.1281 -1.3120
O 0.6370 -0.6345 -2.3865
H -1.4345 -1.5499 -1.2451
H -3.0813 -0.8977 -1.2031
H -2.1749 -1.0679 0.3071
H -0.1357 1.7788 -0.9351
H -0.2260 1.4525 1.4750
H -0.3856 -0.3028 1.2790
H 2.0666 1.4003 0.6782

17
CO[C@H]1C[C@@H](C#N)OC1=O conformer 4, 2.16 kcal/mol
C 0.6509 -0.1580 -2.2099
O -0.3837 0.0634 -1.2701
C -0.3229 -0.8160 -0.1753
C 0.6773 -0.3751 0.8823
C -0.1330 0.6670 1.6642
C 0.0082 2.0250 1.1140
N 0.1735 3.0958 0.7119
O -1.4922 0.2346 1.5842
C -1.6579 -0.6452 0.5492
O -2.7033 -1.1559 0.3075
H 0.5879 -1.1689 -2.6201
H 0.5086 0.5672 -3.0040
H 1.6389 -0.0107 -1.7677
H -0.1986 -1.8509 -0.4994
H 0.9161 -1.2051 1.5457
H 1.5961 0.0315 0.4705
H 0.1340 0.7012 2.7172